Computed enthalpies of isomers (gas phase, 298.15 K):

**C8H15NO (±0.8 kJ/mol)**

isomer: ΔH relative to the lowest isomer listed (kJ/mol)
- CC(=O)C[C@@H]1CC[C@H]1CN: 0
- CC(=O)C[C@@H]1CC[C@@H]1CN: 3

**C4H7OP (±1.2 kJ/mol)**

- CP(C)C=C=O: 0
- CC(=O)/C=C\P: 27

**C11H13Br (±0.9 kJ/mol)**

- CCc1cccc(/C=C/CBr)c1: 0
- CCc1cccc(/C=C\CBr)c1: 4

**C16H21F2NO (±1.3 kJ/mol)**

- C[C@@H]1CCO[C@H]1CNc1ccc2c(c1C(F)F)CCC2: 0
- C[C@@H]1CCO[C@@H]1CNc1ccc2c(c1C(F)F)CCC2: 4

**C8H11N3O (±2 kJ/mol)**

- CC(C)c1ncncc1C(N)=O: 0
- CCc1cnc(NC(C)=O)cn1: 6
- CC(=O)Cc1nccc(CN)n1: 61
- O/N=C/N1CCc2[nH]ccc2C1: 238

**C7H12O2S (±0.8 kJ/mol)**

- CS[C@@H]1CCC[C@H]1C(=O)O: 0
- CS[C@@H]1CCC[C@@H]1C(=O)O: 3

**C10H10N2O (±1 kJ/mol)**

- COc1ccc([C@@H]2N[C@H]2C#N)cc1: 0
- COc1ccc([C@@H]2N[C@@H]2C#N)cc1: 4

**C3H8BNO2 (±0.7 kJ/mol)**

- C/C(N)=C/B(O)O: 0
- C/C(N)=C\B(O)O: 12